# Proton affinities, calculated (gas phase, 298.15 K, ±0.6 kcal/mol)

## C#CC(CN)P(C)ON=C(F)c1nnno1

ion formed	atom	proton affinity (kcal/mol)
C#CC(C[NH3+])P(C)ON=C(F)c1nnno1	N	223.3
C#CC(CN)[PH+](C)ON=C(F)c1nnno1	P	220.5
C#CC(CN)P(C)ON=C(F)c1n[nH+]no1	N	184.6

## CC(C)c1ccn(CCO[Si](C)(C)C)c1

ion formed	atom	proton affinity (kcal/mol)
CC(C)c1ccn(CC[OH+][Si](C)(C)C)c1	O	209.3